**Tautomers, calculated (isolated molecules, 298.15 K, ±1.7 to 4 kJ/mol)**

tautomer A: tautomer B | ΔH (A to B) (kJ/mol) | ΔG (A to B) (kJ/mol)
CN(C)CC(=O)Nc1nnc(F)o1: CN(C)C=C(O)N=c1[nH]nc(F)o1 | 79.3 | 78.7
CN(C)CC(=O)Nc1nnc(F)o1: CN(C)CC(=O)N=c1[nH]nc(F)o1 | 16.1 | 17.4
CN(C)CC(=O)Nc1nnc(F)o1: CN(C)C=C(O)Nc1nnc(F)o1 | 72.6 | 71.2
CN(C)CC(=O)Nc1nnc(F)o1: CN(C)CC(O)=Nc1nnc(F)o1 | 17.5 | 20.2
CN(C)CC1CC(C)(C(N)=O)CCC1O: CN(C)CC1CC(C)(C(=N)O)CCC1O | 53.0 | 54.8
CN(C)COC(=O)C1C(Cl)(Cl)CCC1(N)S(=O)(=O)c1cnccn1: CN(C)COC(O)=C1C(Cl)(Cl)CCC1(N)S(=O)(=O)c1cnccn1 | 67.7 | 67.9
CN(C)C[Si](C)(C)c1ccc(C=CNC(=O)C2CCSC2)cc1: CN(C)C[Si](C)(C)c1ccc(C=CNC(O)=C2CCSC2)cc1 | 110.7 | 103.6
CN(C)C[Si](C)(C)c1ccc(C=CNC(=O)C2CCSC2)cc1: CN(C)C[Si](C)(C)c1ccc(C=CN=C(O)C2CCSC2)cc1 | 65.1 | 62.8
CN(C)C[Si](C)(C)c1ccc(C=CNC(=O)C2CCSC2)cc1: CN(C)C[Si](C)(C)c1ccc(CC=NC(O)=C2CCSC2)cc1 | 100.0 | 95.8
CN(C)C[Si](C)(C)c1ccc(C=CNC(=O)C2CCSC2)cc1: CN(C)C[Si](C)(C)c1ccc(CC=NC(=O)C2CCSC2)cc1 | 44.8 | 45.3
CN(C)Cc1nnc(Cl)c(C(O)=NO)n1: CN(C)CC1=NN=C(Cl)C(=C(O)N=O)N1 | 57.1 | 58.7
CN(C)Cc1nnc(Cl)c(C(O)=NO)n1: CN(C)CC1=NC(C(=O)N=O)C(Cl)=NN1 | 98.3 | 94.9
CN(C)Cc1nnc(Cl)c(C(O)=NO)n1: CN(C)Cc1nnc(Cl)c(C(=O)NO)n1 | -12.0 | -13.8
CN(C)Cc1nnc(Cl)c(C(O)=NO)n1: CN(C)CC1=NNC(Cl)=C(C(=O)N=O)N1 | 107.2 | 104.2
CN(C)Cc1nnc[nH]1: CN(C)Cc1ncn[nH]1 | -22.9 | -22.5
CN(C)Cc1nnc[nH]1: CN(C)Cc1nc[nH]n1 | -10.8 | -10.4
CN(C)c1c(CCCP(C)c2cnn(C(N)=O)c2Cl)ccnc1N: CN(C)c1c(CCCP(C)c2cnn(C(=N)O)c2Cl)ccnc1N | 64.9 | 68.3
CN(C)c1c(CCCP(C)c2cnn(C(N)=O)c2Cl)ccnc1N: CN(C)c1c(CCCP(C)c2cnn(C(=N)O)c2Cl)cc[nH]c1=N | 135.0 | 138.6
CN(C)c1c(CCCP(C)c2cnn(C(N)=O)c2Cl)ccnc1N: CN(C)c1c(CCCP(C)c2cnn(C(N)=O)c2Cl)cc[nH]c1=N | 67.5 | 67.9